Bond dissociation enthalpy by substituent (computed, isolated molecules, 298.15 K, ±0.6 kcal/mol)

substituent,molecule,product,bond dissociation enthalpy (kcal/mol)
dimethylamino,CN(C)c1coc(C(C)(C)C)n1,CN(C)c1[c]oc(C(C)(C)C)n1 + [H],112.6
amino,CC(C)(C)c1nc(N)co1,CC(C)(C)c1nc(N)[c]o1 + [H],115.8
phenyl,CC(C)(C)c1nc(-c2ccccc2)co1,CC(C)(C)c1nc(-c2ccccc2)[c]o1 + [H],120.5
tert-butyl,CC(C)(C)c1coc(C(C)(C)C)n1,CC(C)(C)c1[c]oc(C(C)(C)C)n1 + [H],120.7
isopropyl,CC(C)c1coc(C(C)(C)C)n1,CC(C)c1[c]oc(C(C)(C)C)n1 + [H],120.7
vinyl,C=Cc1coc(C(C)(C)C)n1,C=Cc1[c]oc(C(C)(C)C)n1 + [H],120.8
ethyl,CCc1coc(C(C)(C)C)n1,CCc1[c]oc(C(C)(C)C)n1 + [H],120.8
methyl,Cc1coc(C(C)(C)C)n1,Cc1[c]oc(C(C)(C)C)n1 + [H],120.9
H,CC(C)(C)c1ncco1,CC(C)(C)c1nc[c]o1 + [H],120.9
aminomethyl,CC(C)(C)c1nc(CN)co1,CC(C)(C)c1nc(CN)[c]o1 + [H],121.0
cyclopropyl,CC(C)(C)c1nc(C2CC2)co1,CC(C)(C)c1nc(C2CC2)[c]o1 + [H],121.2
hydroxymethyl,CC(C)(C)c1nc(CO)co1,CC(C)(C)c1nc(CO)[c]o1 + [H],121.3
benzyl,CC(C)(C)c1nc(Cc2ccccc2)co1,CC(C)(C)c1nc(Cc2ccccc2)[c]o1 + [H],121.5
ethynyl,C#Cc1coc(C(C)(C)C)n1,C#Cc1[c]oc(C(C)(C)C)n1 + [H],121.6
methylthio,CSc1coc(C(C)(C)C)n1,CSc1[c]oc(C(C)(C)C)n1 + [H],121.8
formyl,CC(C)(C)c1nc(C=O)co1,CC(C)(C)c1nc(C=O)[c]o1 + [H],121.8
acetyl,CC(=O)c1coc(C(C)(C)C)n1,CC(=O)c1[c]oc(C(C)(C)C)n1 + [H],121.8
methoxy,COc1coc(C(C)(C)C)n1,COc1[c]oc(C(C)(C)C)n1 + [H],121.9
methoxycarbonyl,COC(=O)c1coc(C(C)(C)C)n1,COC(=O)c1[c]oc(C(C)(C)C)n1 + [H],122.0
cyano,CC(C)(C)c1nc(C#N)co1,CC(C)(C)c1nc(C#N)[c]o1 + [H],122.1
trifluoromethyl,CC(C)(C)c1nc(C(F)(F)F)co1,CC(C)(C)c1nc(C(F)(F)F)[c]o1 + [H],122.3
carbamoyl,CC(C)(C)c1nc(C(N)=O)co1,CC(C)(C)c1nc(C(N)=O)[c]o1 + [H],122.5
acetoxy,CC(=O)Oc1coc(C(C)(C)C)n1,CC(=O)Oc1[c]oc(C(C)(C)C)n1 + [H],122.6
bromo,CC(C)(C)c1nc(Br)co1,CC(C)(C)c1nc(Br)[c]o1 + [H],122.6
chloro,CC(C)(C)c1nc(Cl)co1,CC(C)(C)c1nc(Cl)[c]o1 + [H],122.7
carboxy,CC(C)(C)c1nc(C(=O)O)co1,CC(C)(C)c1nc(C(=O)O)[c]o1 + [H],122.8
hydroxy,CC(C)(C)c1nc(O)co1,CC(C)(C)c1nc(O)[c]o1 + [H],123.0
methylsulfonyl,CC(C)(C)c1nc(S(C)(=O)=O)co1,CC(C)(C)c1nc(S(C)(=O)=O)[c]o1 + [H],123.1
fluoro,CC(C)(C)c1nc(F)co1,CC(C)(C)c1nc(F)[c]o1 + [H],123.2
nitro,CC(C)(C)c1nc([N+](=O)[O-])co1,CC(C)(C)c1nc([N+](=O)[O-])[c]o1 + [H],123.3
acetamido,CC(=O)Nc1coc(C(C)(C)C)n1,CC(=O)Nc1[c]oc(C(C)(C)C)n1 + [H],123.3

substituent,molecule,product,bond dissociation enthalpy (kcal/mol)
acetoxy,CC(=O)OCc1cccc(C#N)c1,CC(=O)OCc1cc[c]c(C#N)c1 + [H],114.6
amino,N#Cc1cccc(CN)c1,N#Cc1[c]ccc(CN)c1 + [H],114.7
2-oxopropyl,CC(=O)CCc1cccc(C#N)c1,CC(=O)CCc1cc[c]c(C#N)c1 + [H],114.7
benzyl,N#Cc1cccc(CCc2ccccc2)c1,N#Cc1[c]ccc(CCc2ccccc2)c1 + [H],114.7
carboxymethyl,N#Cc1cccc(CCC(=O)O)c1,N#Cc1[c]ccc(CCC(=O)O)c1 + [H],114.7
methyl,CCc1cccc(C#N)c1,CCc1cc[c]c(C#N)c1 + [H],114.8
hydroxy,N#Cc1cccc(CO)c1,N#Cc1[c]ccc(CO)c1 + [H],114.8
H,Cc1cccc(C#N)c1,Cc1cc[c]c(C#N)c1 + [H],114.8
4-fluorophenyl,N#Cc1cccc(Cc2ccc(F)cc2)c1,N#Cc1[c]ccc(Cc2ccc(F)cc2)c1 + [H],114.8
trimethylsilyl,C[Si](C)(C)Cc1cccc(C#N)c1,C[Si](C)(C)Cc1cc[c]c(C#N)c1 + [H],114.9
chloro,N#Cc1cccc(CCl)c1,N#Cc1[c]ccc(CCl)c1 + [H],114.9
bromo,N#Cc1cccc(CBr)c1,N#Cc1[c]ccc(CBr)c1 + [H],114.9

substituent,molecule,product,bond dissociation enthalpy (kcal/mol)
formyl,O=CCC(O)c1ccccc1,O=C[CH]C(O)c1ccccc1 + [H],93.4
hydroxy,OCC(O)c1ccccc1,O[CH]C(O)c1ccccc1 + [H],96.4
carbamoyl,NC(=O)CC(O)c1ccccc1,NC(=O)[CH]C(O)c1ccccc1 + [H],97.2
carboxymethyl,O=C(O)CCC(O)c1ccccc1,O=C(O)C[CH]C(O)c1ccccc1 + [H],99.8
methoxymethyl,COCCC(O)c1ccccc1,COC[CH]C(O)c1ccccc1 + [H],101.3
H,CC(O)c1ccccc1,[CH2]C(O)c1ccccc1 + [H],103.3